## Tautomers, calculated (gas phase, 298.15 K, ±0.3 to 0.7 kcal/mol)

{"tautomer_a": "CS(=O)(=O)C1CC(=O)N(C(F)(F)F)C1", "tautomer_b": "CS(=O)(=O)C1C=C(O)N(C(F)(F)F)C1", "delta_h_a_to_b_kcal_per_mol": 19.7, "delta_g_a_to_b_kcal_per_mol": 19.7}
{"tautomer_a": "C=COCC=CO", "tautomer_b": "C=COCCC=O", "delta_h_a_to_b_kcal_per_mol": -7.3, "delta_g_a_to_b_kcal_per_mol": -7.8}
{"tautomer_a": "N#CC(N)C(=O)NCS", "tautomer_b": "N#CC(N)C(O)=NCS", "delta_h_a_to_b_kcal_per_mol": 14.5, "delta_g_a_to_b_kcal_per_mol": 14.8}
{"tautomer_a": "N#CC(N)C(=O)NCS", "tautomer_b": "N#CC(=N)C(O)NCS", "delta_h_a_to_b_kcal_per_mol": 22.6, "delta_g_a_to_b_kcal_per_mol": 22.7}
{"tautomer_a": "N#CC(N)C(=O)NCS", "tautomer_b": "N#CC(N)=C(O)NCS", "delta_h_a_to_b_kcal_per_mol": 10.7, "delta_g_a_to_b_kcal_per_mol": 10.9}
{"tautomer_a": "CC(C)(C)C1CC(=O)N(Br)C1", "tautomer_b": "CC(C)(C)C1C=C(O)N(Br)C1", "delta_h_a_to_b_kcal_per_mol": 21.1, "delta_g_a_to_b_kcal_per_mol": 21.2}
{"tautomer_a": "CCCOC(=O)C(O)C(C)(C)C", "tautomer_b": "CCCOC(O)=C(O)C(C)(C)C", "delta_h_a_to_b_kcal_per_mol": 28.9, "delta_g_a_to_b_kcal_per_mol": 28.9}
{"tautomer_a": "CCCOC(=O)C(O)C(C)(C)C", "tautomer_b": "CCCOC(O)C(=O)C(C)(C)C", "delta_h_a_to_b_kcal_per_mol": 14.8, "delta_g_a_to_b_kcal_per_mol": 14.3}
{"tautomer_a": "COC(=O)c1cccc(C(N)=O)n1", "tautomer_b": "COC(=O)c1cccc(C(=N)O)n1", "delta_h_a_to_b_kcal_per_mol": 11.6, "delta_g_a_to_b_kcal_per_mol": 12.2}
{"tautomer_a": "CC(=O)CC1NC1C", "tautomer_b": "C=C(O)CC1NC1C", "delta_h_a_to_b_kcal_per_mol": 9.6, "delta_g_a_to_b_kcal_per_mol": 10.7}
{"tautomer_a": "CC(=O)CC1NC1C", "tautomer_b": "CC(O)=CC1NC1C", "delta_h_a_to_b_kcal_per_mol": 8.7, "delta_g_a_to_b_kcal_per_mol": 9.2}
{"tautomer_a": "O=C(O)CC=CC(=O)CF", "tautomer_b": "O=C(O)C=CC=C(O)CF", "delta_h_a_to_b_kcal_per_mol": 3.3, "delta_g_a_to_b_kcal_per_mol": 3.5}
{"tautomer_a": "O=C(O)CC=CC(=O)CF", "tautomer_b": "O=C(C=CC=C(O)O)CF", "delta_h_a_to_b_kcal_per_mol": 16.5, "delta_g_a_to_b_kcal_per_mol": 16.4}
{"tautomer_a": "O=C(O)CC=CC(=O)CF", "tautomer_b": "O=C(O)C=CCC(O)=CF", "delta_h_a_to_b_kcal_per_mol": 8.7, "delta_g_a_to_b_kcal_per_mol": 8.9}
{"tautomer_a": "O=C(O)CC=CC(=O)CF", "tautomer_b": "O=C(O)C=CCC(=O)CF", "delta_h_a_to_b_kcal_per_mol": -0.2, "delta_g_a_to_b_kcal_per_mol": -0.5}
{"tautomer_a": "CCc1cccc2ccc(O)cc12", "tautomer_b": "CCc1cccc2c1CC(=O)C=C2", "delta_h_a_to_b_kcal_per_mol": 8.6, "delta_g_a_to_b_kcal_per_mol": 7.9}
{"tautomer_a": "COC(=O)C1CCCC1N(C)C", "tautomer_b": "COC(O)=C1CCCC1N(C)C", "delta_h_a_to_b_kcal_per_mol": 20.1, "delta_g_a_to_b_kcal_per_mol": 20.1}
{"tautomer_a": "COC(=O)CNC(=O)c1cccc(C#N)c1", "tautomer_b": "COC(O)=CN=C(O)c1cccc(C#N)c1", "delta_h_a_to_b_kcal_per_mol": 32.5, "delta_g_a_to_b_kcal_per_mol": 33.3}
{"tautomer_a": "COC(=O)CNC(=O)c1cccc(C#N)c1", "tautomer_b": "COC(O)=CNC(=O)c1cccc(C#N)c1", "delta_h_a_to_b_kcal_per_mol": 22.9, "delta_g_a_to_b_kcal_per_mol": 23.6}
{"tautomer_a": "COC(=O)CNC(=O)c1cccc(C#N)c1", "tautomer_b": "COC(=O)CN=C(O)c1cccc(C#N)c1", "delta_h_a_to_b_kcal_per_mol": 11.8, "delta_g_a_to_b_kcal_per_mol": 12.9}